Computed acidities (gas phase, 298.15 K, from a machine-learned potential, ±0.02 eV)

**CSc1c[nH]c2cc(C(C)(C)C)ccc12**

ion formed: atom; deprotonation enthalpy (eV)
- CSc1c[n-]c2cc(C(C)(C)C)ccc12: N; 14.865

**CCN1CCN(S)CC1**

- CCN1CCN([S-])CC1: S; 15.295